## Conformers (computed, gas phase, atoms numbered as in the SMILES, hydrogens last, from a machine-learned potential, ±0.4 kJ/mol)

### C=C[C@H](NC(C)=O)S/C=C\c1ccco1

conformer	shape	energy above the lowest (kJ/mol)
1	C1-C2-C3-N4 -126°; C2-C3-N4-C5 134°; C3-N4-C5-C6 179°; C2-C3-S8-C9 -177°; C3-S8-C9-C10 -165°	0.00
2	C1-C2-C3-N4 -2°; C2-C3-N4-C5 139°; C3-N4-C5-C6 169°; C2-C3-S8-C9 59°; C3-S8-C9-C10 158°	0.00
3	C1-C2-C3-N4 -123°; C2-C3-N4-C5 135°; C3-N4-C5-C6 174°; C2-C3-S8-C9 -175°; C3-S8-C9-C10 -172°	1.79
4	C1-C2-C3-N4 -12°; C2-C3-N4-C5 144°; C3-N4-C5-C6 172°; C2-C3-S8-C9 -74°; C3-S8-C9-C10 160°	7.12
5	C1-C2-C3-N4 2°; C2-C3-N4-C5 82°; C3-N4-C5-C6 14°; C2-C3-S8-C9 -169°; C3-S8-C9-C10 170°	9.97

### C=C[C@H](CO)OC/C=C/C(C)C

conformer	shape	energy above the lowest (kJ/mol)
1	C1-C2-C3-C4 -122°; C2-C3-C4-O5 -63°; C3-C4-O5-H19 -53°; C2-C3-O6-C7 -65°; C3-O6-C7-C8 -66°	0.00
2	C1-C2-C3-C4 -118°; C2-C3-C4-O5 -178°; C3-C4-O5-H19 49°; C2-C3-O6-C7 -76°; C3-O6-C7-C8 177°; hydrogen bond O5-H···O6 2.22 Å	1.43
3	C1-C2-C3-C4 -118°; C2-C3-C4-O5 -178°; C3-C4-O5-H19 48°; C2-C3-O6-C7 -74°; C3-O6-C7-C8 178°; hydrogen bond O5-H···O6 2.23 Å	2.29
4	C1-C2-C3-C4 -123°; C2-C3-C4-O5 -63°; C3-C4-O5-H19 -52°; C2-C3-O6-C7 -67°; C3-O6-C7-C8 -173°	4.80
5	C1-C2-C3-C4 -126°; C2-C3-C4-O5 -63°; C3-C4-O5-H19 -52°; C2-C3-O6-C7 -68°; C3-O6-C7-C8 -174°	4.87

### C=C[C@H](CO)OC/C=C\C(C)C

conformer	shape	energy above the lowest (kJ/mol)
1	C1-C2-C3-C4 -118°; C2-C3-C4-O5 -178°; C3-C4-O5-H19 50°; C2-C3-O6-C7 -66°; C3-O6-C7-C8 -61°; hydrogen bond O5-H···O6 2.22 Å	0.00
2	C1-C2-C3-C4 -120°; C2-C3-C4-O5 -178°; C3-C4-O5-H19 49°; C2-C3-O6-C7 -75°; C3-O6-C7-C8 177°; hydrogen bond O5-H···O6 2.22 Å	0.62
3	C1-C2-C3-C4 -118°; C2-C3-C4-O5 -178°; C3-C4-O5-H19 49°; C2-C3-O6-C7 -72°; C3-O6-C7-C8 -177°; hydrogen bond O5-H···O6 2.22 Å	0.70
4	C1-C2-C3-C4 -119°; C2-C3-C4-O5 -180°; C3-C4-O5-H19 49°; C2-C3-O6-C7 -80°; C3-O6-C7-C8 -85°; hydrogen bond O5-H···O6 2.25 Å	4.79
5	C1-C2-C3-C4 113°; C2-C3-C4-O5 178°; C3-C4-O5-H19 55°; C2-C3-O6-C7 -102°; C3-O6-C7-C8 72°	9.38

### N#CC[C@H](N)C(=O)NC[SiH3]

conformer	shape	energy above the lowest (kJ/mol)
1	C2-C3-C4-N5 -58°; C3-C4-N5-H14 72°; C3-C4-C6-O7 -32°; C4-C6-N8-C9 179°; C6-N8-C9-Si10 104°	0.00
2	C2-C3-C4-N5 -58°; C3-C4-N5-H14 72°; C3-C4-C6-O7 -34°; C4-C6-N8-C9 175°; C6-N8-C9-Si10 -91°	0.05
3	C2-C3-C4-N5 53°; C3-C4-N5-H14 76°; C3-C4-C6-O7 -38°; C4-C6-N8-C9 -179°; C6-N8-C9-Si10 105°	0.77
4	C2-C3-C4-N5 52°; C3-C4-N5-H14 74°; C3-C4-C6-O7 -37°; C4-C6-N8-C9 177°; C6-N8-C9-Si10 -91°	0.83
5	C2-C3-C4-N5 -62°; C3-C4-N5-H14 162°; C3-C4-C6-O7 -70°; C4-C6-N8-C9 -175°; C6-N8-C9-Si10 99°	2.26